Geometry (calculated, gas phase, Å, at the energy minimum)

CC(=O)COC(=O)/C=C\c1ccc(N)cc1, C12H13NO3:

Rotational constants (GHz): 0.865, 0.329, 0.256

29
CC(=O)COC(=O)/C=C\c1ccc(N)cc1 C12H13NO3
N 2.14 -1.22 3.74
H 0.11 -1.04 -4.94
C 0.25 -0.97 -2.83
H 2.17 -1.02 4.73
C -0.41 1.27 2.79
H 1.62 0.57 -2.28
H -3.11 2.13 -0.73
H 1.03 -2.05 1.48
C 0.58 0.62 3.52
C 0.74 -1.46 -4.16
C -0.34 -0.45 1.12
H 1.76 -1.13 -4.34
C -2.21 1.61 -0.44
C 0.64 -1.11 1.84
H 2.21 -2.21 3.56
O -0.35 -1.66 -2.04
O -1.97 0.95 -2.69
H -0.69 -0.89 0.20
C -0.87 0.77 1.57
H -2.61 2.02 1.53
H 0.68 -2.54 -4.20
H -0.83 2.19 3.18
C 0.56 0.49 -2.53
C -1.93 1.50 0.87
C -1.46 1.13 -1.61
H 0.93 1.03 4.45
O -0.14 0.97 -1.40
C 1.12 -0.58 3.05
H 0.36 1.10 -3.41

N#Cc1ccc(COC[N+](=O)[O-])cc1, C9H8N2O3:

Rotational constants (GHz): 2.369, 0.271, 0.251

22
N#Cc1ccc(COC[N+](=O)[O-])cc1 C9H8N2O3
N -0.49 3.26 1.67
N -1.27 -5.35 -1.17
C -0.95 -4.25 -1.02
H 1.46 1.46 -0.94
C 0.21 -0.23 -0.50
C -0.56 -2.88 -0.84
H -1.93 -2.53 0.77
H -0.24 1.85 -0.60
H 1.43 2.85 2.38
C -0.78 -0.78 0.31
C -1.17 -2.10 0.14
C 0.82 -1.01 -1.47
H 0.91 -2.95 -2.41
H 1.34 3.42 0.68
H 1.59 -0.59 -2.10
C 0.44 -2.33 -1.66
O -1.43 2.50 1.54
O 0.92 1.42 1.05
O -0.55 4.44 1.99
C 0.59 1.21 -0.32
H -1.25 -0.16 1.07
C 0.92 2.73 1.42